# Vibrations (computed, isolated molecules, harmonic)

## O=CCOC(=O)[C@@H](O)[N+](=O)[O-], C4H5NO6

Harmonic vibrations (cm^-1): 32, 49, 64, 101, 134, 162, 238, 282, 308, 339, 404, 425, 485, 586, 683, 729, 760, 784, 856, 873, 916, 948, 1087, 1114, 1186, 1251, 1299, 1315, 1350, 1389, 1398, 1406, 1459, 1476, 1633, 1797, 1822, 2956, 3071, 3135, 3155, 3744
Zero-point energy: 282 kJ/mol
Entropy at 298.15 K (vibrations below 60 cm^-1 counted as 60): 436.9 J/(mol K)
Rotational constants (GHz): 2.170, 0.702, 0.630

## CCc1c(Sc2cccc3ccncc23)cc(C)c2c1NCN2, C19H19N3S

Harmonic vibrations (cm^-1): 16, 29, 38, 66, 80, 106, 115, 139, 150, 171, 172, 210, 216, 218, 229, 240, 257, 316, 338, 366, 400, 410, 414, 468, 471, 485, 526, 534, 546, 552, 558, 573, 611, 641, 653, 661, 695, 701, 758, 772, 778, 807, 808, 834, 846, 849, 881, 887, 910, 943, 964, 985, 987, 990, 993, 1001, 1041, 1060, 1063, 1076, 1083, 1090, 1097, 1131, 1144, 1160, 1196, 1216, 1228, 1231, 1241, 1250, 1280, 1294, 1314, 1323, 1334, 1350, 1360, 1399, 1410, 1416, 1419, 1434, 1448, 1456, 1473, 1474, 1493, 1496, 1498, 1506, 1510, 1518, 1529, 1552, 1601, 1627, 1643, 1659, 1674, 2927, 3024, 3031, 3040, 3083, 3092, 3096, 3110, 3122, 3129, 3160, 3178, 3180, 3184, 3193, 3196, 3203, 3583, 3586
Zero-point energy: 899 kJ/mol
Entropy at 298.15 K (vibrations below 60 cm^-1 counted as 60): 610.9 J/(mol K)
Rotational constants (GHz): 0.545, 0.128, 0.125

## COC(=O)c1ccc(-c2ccc(F)cc2)cc1, C14H11FO2

Harmonic vibrations (cm^-1): 36, 46, 66, 76, 111, 147, 160, 186, 218, 244, 327, 350, 395, 414, 417, 425, 440, 490, 521, 552, 603, 638, 649, 714, 733, 737, 787, 831, 832, 847, 850, 862, 884, 962, 980, 988, 1002, 1007, 1026, 1036, 1048, 1114, 1127, 1148, 1178, 1186, 1201, 1225, 1268, 1291, 1316, 1318, 1323, 1332, 1341, 1423, 1452, 1479, 1496, 1508, 1537, 1566, 1611, 1640, 1658, 1661, 1778, 3066, 3149, 3180, 3187, 3187, 3193, 3193, 3212, 3217, 3218, 3221
Zero-point energy: 567 kJ/mol
Entropy at 298.15 K (vibrations below 60 cm^-1 counted as 60): 503.8 J/(mol K)
Rotational constants (GHz): 2.157, 0.162, 0.153

## C=C(C)CC(=O)/C=C/c1ccc(N)cc1, C13H15NO

Harmonic vibrations (cm^-1): 17, 22, 47, 64, 88, 96, 160, 184, 196, 226, 283, 309, 362, 370, 383, 408, 416, 462, 487, 508, 528, 581, 603, 652, 681, 728, 746, 809, 825, 829, 850, 862, 881, 914, 919, 952, 956, 974, 998, 1016, 1030, 1039, 1070, 1088, 1133, 1147, 1196, 1223, 1234, 1286, 1316, 1319, 1323, 1335, 1360, 1365, 1420, 1450, 1470, 1472, 1490, 1499, 1559, 1624, 1650, 1659, 1675, 1702, 1742, 3031, 3046, 3092, 3108, 3132, 3141, 3150, 3172, 3173, 3181, 3188, 3196, 3229, 3575, 3681
Zero-point energy: 654 kJ/mol
Entropy at 298.15 K (vibrations below 60 cm^-1 counted as 60): 518.5 J/(mol K)
Rotational constants (GHz): 1.412, 0.229, 0.208